# Geometry (calculated, isolated molecules, Å, at the energy minimum)

## CC(=O)Cc1cccc(COC(F)(F)F)c1, C11H11F3O2

27
CC(=O)Cc1cccc(COC(F)(F)F)c1 C11H11F3O2
H -1.8306 2.6952 -0.0096
C -0.2061 -2.3993 0.3719
C -0.0674 2.0166 -1.9887
O 0.2154 -2.6537 1.7267
H -1.8959 -1.0731 2.0274
H 1.7094 4.1383 -1.1484
C -0.6431 -0.9696 0.2864
C 1.9427 3.1226 -0.8256
C -0.1772 -0.1634 -0.7435
C 1.4404 2.1478 -1.8559
C 0.4025 -3.9434 2.0229
C -1.5416 -0.4495 1.2187
H 3.0154 3.0159 -0.7025
H -2.6540 1.2737 1.8342
H -0.5332 3.0017 -1.9517
F -0.7253 -4.6613 1.9302
O 2.1863 1.4722 -2.5293
H 0.5348 -0.5580 -1.4589
H 0.6250 -2.5930 -0.3038
C -1.4958 1.6692 0.0714
F 0.8417 -4.0269 3.2648
C -1.9614 0.8672 1.1110
H -1.0292 -3.0728 0.1307
H 1.4337 2.9589 0.1243
F 1.2937 -4.5340 1.2182
C -0.6050 1.1607 -0.8672
H -0.2753 1.5582 -2.9539

Rotational constants (GHz): 0.979, 0.224, 0.200

## CC(C)(C)CC(=O)OC(=O)Cc1ccc(F)cc1, C14H17FO3

35
CC(C)(C)CC(=O)OC(=O)Cc1ccc(F)cc1 C14H17FO3
H -3.1924 1.6206 2.2617
H 1.4734 -3.2535 2.0831
C 2.2307 -0.9902 -0.3869
O 1.5021 1.2355 -0.7728
C -1.7150 1.2417 -1.2891
C -0.0282 3.0677 -0.8726
H 2.8206 -2.1149 2.0094
C -1.7130 2.3303 0.8517
H 1.1795 -0.1439 2.0024
O 1.0257 -0.3074 -2.3570
H 0.7943 -3.2791 -0.9302
C -2.7625 0.4246 -0.8821
C 2.1091 -2.6814 1.4068
H 2.9549 -0.4450 0.2171
H -0.3500 3.8521 -1.5551
H 2.7573 -1.7110 -1.0120
H -0.3663 -3.1581 0.3974
H -3.1790 -0.3283 -1.5344
H -1.2995 3.0616 1.5332
C -1.1780 2.1991 -0.4271
H -0.1696 -0.1379 0.8636
H 2.6684 -3.3862 0.7901
C 1.2598 -1.7522 0.5427
H -1.3002 1.1127 -2.2807
C 0.2723 -2.5821 -0.2736
C 0.4955 -0.7815 1.4399
C 1.5418 -0.0335 -1.3137
H 0.4318 3.5394 -0.0028
C -2.7686 1.5288 1.2730
H -0.1147 -1.3387 2.1520
C 1.0398 2.2763 -1.5776
C -3.2701 0.5875 0.3945
F -4.2808 -0.1999 0.7954
O 1.4961 2.4990 -2.6534
H -0.3652 -1.9521 -0.8926

Rotational constants (GHz): 0.484, 0.362, 0.252

## NC(=O)[C@@H]1CC(=O)N(C(F)(F)F)C1, C6H7F3N2O2

20
NC(=O)[C@@H]1CC(=O)N(C(F)(F)F)C1 C6H7F3N2O2
F 1.0497 -2.5785 1.8709
O 2.5637 -0.5832 -1.4188
N 1.1000 -0.9531 0.3339
N -2.3239 2.2681 0.2705
C -0.3810 0.8201 0.0507
H -0.4234 -0.5780 1.7405
C 0.5145 0.7236 -1.1832
C -1.8174 1.1514 -0.3064
C 1.5527 -0.3187 -0.8252
C 1.6321 -2.1973 0.7315
H 0.0300 1.5472 0.7518
H -3.2668 2.5336 0.0516
C -0.2747 -0.5806 0.6653
H -1.7762 2.8490 0.8735
H -0.0577 0.3349 -2.0277
F 2.9368 -2.1288 0.9313
H 0.9869 1.6556 -1.4782
H -0.9955 -1.2516 0.1950
F 1.4099 -3.1635 -0.1650
O -2.4598 0.4498 -1.0621

Rotational constants (GHz): 1.597, 0.470, 0.418